Computed torsional energies of C=CC/C(F)=N/C (gas phase, the rest relaxed at each angle, atoms numbered as in the SMILES, hydrogens last, ±0.1 kcal/mol)

| C1-C2-C3-C4 angle (degrees) | energy (kcal/mol) |
| --- | --- |
| -150 | 0.8 |
| -120 | 0.0 |
| -90 | 0.8 |
| -60 | 1.9 |
| -30 | 1.2 |
| 0 | 0.6 |
| 30 | 1.2 |
| 60 | 1.9 |
| 90 | 0.8 |
| 120 | 0.0 |
| 150 | 0.8 |
| 180 | 2.0 |